## Calculated electron affinities of radicals (isolated molecules, 298.15 K, ±1.9 kJ/mol)

radical: anion, electron affinity (kJ/mol)
COCC1C[CH]C1=O: COCC1C[CH-]C1=O, 188.8
COC[C]1CCC1=O: COC[C-]1CCC1=O, 195.4
CSc1cncc([NH])c1: CSc1cncc([NH-])c1, 196.4
COC(C)=NCCC[O]: COC(C)=NCCC[O-], 208.5
OCCOC[S]: OCCOC[S-], 244.6